Enthalpies of isomers (calculated, isolated molecules, 298.15 K, machine-learned potential, ±0.3 kcal/mol):

**C6H4N8O5S2**

{"isomer": "O=[N+]([O-])c1c(NS(=O)(=O)c2nnsn2)cnnc1/C=N/O", "enthalpy_above_the_lowest_of_these_kcal_per_mol": 0.0}
{"isomer": "O=[N+]([O-])c1c(NS(=O)(=O)c2nnsn2)cnnc1/C=N\\O", "enthalpy_above_the_lowest_of_these_kcal_per_mol": 0.5}

**C15H15N**

{"isomer": "C(/Cc1ccccc1)=N\\Cc1ccccc1", "enthalpy_above_the_lowest_of_these_kcal_per_mol": 0.0}
{"isomer": "C(/Cc1ccccc1)=N/Cc1ccccc1", "enthalpy_above_the_lowest_of_these_kcal_per_mol": 2.8}

**C5H7F2NO2**

{"isomer": "NC(=O)/C=C\\[C@@H](O)C(F)F", "enthalpy_above_the_lowest_of_these_kcal_per_mol": 0.0}
{"isomer": "NC(=O)/C=C/[C@@H](O)C(F)F", "enthalpy_above_the_lowest_of_these_kcal_per_mol": 0.4}

**C11H16N2O2**

{"isomer": "CO/C(CCCO)=N/Cc1ccncc1", "enthalpy_above_the_lowest_of_these_kcal_per_mol": 0.0}
{"isomer": "CO/C(CCCO)=N\\Cc1ccncc1", "enthalpy_above_the_lowest_of_these_kcal_per_mol": 3.1}

**C11H11NO2**

{"isomer": "CC(=O)CC(=O)/N=C/c1ccccc1", "enthalpy_above_the_lowest_of_these_kcal_per_mol": 0.0}
{"isomer": "CC(=O)CC(=O)/N=C\\c1ccccc1", "enthalpy_above_the_lowest_of_these_kcal_per_mol": 3.0}

**C16H23N5OS**

{"isomer": "C(=N/c1cncnn1)/[C@@H]1C[C@H]2SCC[C@@]2(O[C@H]2CCCCN2)C1", "enthalpy_above_the_lowest_of_these_kcal_per_mol": 0.0}
{"isomer": "C(=N\\c1cncnn1)/[C@@H]1C[C@@H]2SCC[C@@]2(O[C@@H]2CCCCN2)C1", "enthalpy_above_the_lowest_of_these_kcal_per_mol": 6.6}
{"isomer": "C(=N/c1cncnn1)/[C@@H]1C[C@H]2SCC[C@]2(O[C@H]2CCCCN2)C1", "enthalpy_above_the_lowest_of_these_kcal_per_mol": 8.3}